# Bond strengths of CC(CCO)CCc1ccccc1 (computed, isolated molecules, 298.15 K, ±0.02 eV)

{"bond": "C-C", "radicals_formed": "[CH2]C(C)CCO + [CH2]c1ccccc1", "bond_dissociation_enthalpy_ev": 3.353}
{"bond": "C-C", "radicals_formed": "[CH2]C(C)CCc1ccccc1 + [CH2]O", "bond_dissociation_enthalpy_ev": 3.741}
{"bond": "C-C", "radicals_formed": "[CH3] + OCC[CH]CCc1ccccc1", "bond_dissociation_enthalpy_ev": 3.807}
{"bond": "C-C", "radicals_formed": "C[CH]CCc1ccccc1 + [CH2]CO", "bond_dissociation_enthalpy_ev": 3.812}
{"bond": "C-C", "radicals_formed": "C[CH]CCO + [CH2]Cc1ccccc1", "bond_dissociation_enthalpy_ev": 3.815}
{"bond": "C-H", "radicals_formed": "CC(C[CH]c1ccccc1)CCO + [H]", "bond_dissociation_enthalpy_ev": 3.848}
{"bond": "C-O", "radicals_formed": "[CH2]CC(C)CCc1ccccc1 + [OH]", "bond_dissociation_enthalpy_ev": 4.070}
{"bond": "C-H", "radicals_formed": "CC(C[CH]O)CCc1ccccc1 + [H]", "bond_dissociation_enthalpy_ev": 4.083}
{"bond": "C-H", "radicals_formed": "C[C](CCO)CCc1ccccc1 + [H]", "bond_dissociation_enthalpy_ev": 4.142}
{"bond": "C-H", "radicals_formed": "CC([CH]Cc1ccccc1)CCO + [H]", "bond_dissociation_enthalpy_ev": 4.209}
{"bond": "C-H", "radicals_formed": "CC([CH]CO)CCc1ccccc1 + [H]", "bond_dissociation_enthalpy_ev": 4.274}
{"bond": "C-H", "radicals_formed": "[CH2]C(CCO)CCc1ccccc1 + [H]", "bond_dissociation_enthalpy_ev": 4.396}
{"bond": "C-C", "radicals_formed": "[CH2]CC(C)CCO + [c]1ccccc1", "bond_dissociation_enthalpy_ev": 4.462}
{"bond": "O-H", "radicals_formed": "CC(CC[O])CCc1ccccc1 + [H]", "bond_dissociation_enthalpy_ev": 4.556}
{"bond": "C-H", "radicals_formed": "CC(CCO)CCc1[c]cccc1 + [H]", "bond_dissociation_enthalpy_ev": 4.871}
{"bond": "C-H", "radicals_formed": "CC(CCO)CCc1c[c]ccc1 + [H]", "bond_dissociation_enthalpy_ev": 4.874}
{"bond": "C-H", "radicals_formed": "CC(CCO)CCc1cc[c]cc1 + [H]", "bond_dissociation_enthalpy_ev": 4.895}